Relaxed molecules, calculated positions (Å). Atoms in the order of the SMILES, hydrogens last

Cc1ccc(-c2ccc([N+](=O)[O-])[nH]2)cc1

Bonds of each atom but hydrogen, with their lengths:
C1: C2 1.502, H16 1.090, H17 1.087, H18 1.089
C2: C1 1.502, C3 1.393, C15 1.397
C3: C2 1.393, C4 1.389, H19 1.083
C4: C3 1.389, C5 1.396, H20 1.083
C5: C4 1.396, C6 1.460, C14 1.398
C6: C5 1.460, C7 1.390, N13 1.363
C7: C6 1.390, C8 1.409, H21 1.076
C8: C7 1.409, C9 1.376, H22 1.075
C9: C8 1.376, N10 1.417, N13 1.361
N10: C9 1.417, O11 1.222, O12 1.233
O11: N10 1.222
O12: N10 1.233
N13: C6 1.363, C9 1.361, H23 1.005
C14: C5 1.398, C15 1.386, H24 1.081
C15: C2 1.397, C14 1.386, H25 1.082

C1: at (0.124, 4.448, 0.353)
C2: at (0.023, 2.957, 0.206)
C3: at (0.932, 2.108, 0.834)
C4: at (0.821, 0.728, 0.724)
C5: at (-0.201, 0.156, -0.035)
C6: at (-0.329, -1.292, -0.167)
C7: at (-1.445, -2.079, -0.426)
C8: at (-1.040, -3.429, -0.433)
C9: at (0.312, -3.414, -0.180)
N10: at (1.243, -4.477, -0.078)
O11: at (0.828, -5.618, -0.220)
O12: at (2.415, -4.169, 0.148)
N13: at (0.735, -2.131, -0.015)
C14: at (-1.114, 1.003, -0.670)
C15: at (-1.002, 2.379, -0.547)
H16: at (-0.517, 4.801, 1.161)
H17: at (1.143, 4.751, 0.582)
H18: at (-0.188, 4.954, -0.559)
H19: at (1.734, 2.531, 1.426)
H20: at (1.526, 0.099, 1.253)
H21: at (-2.447, -1.710, -0.560)
H22: at (-1.638, -4.309, -0.584)
H23: at (1.700, -1.883, 0.119)
H24: at (-1.899, 0.579, -1.280)
H25: at (-1.714, 3.018, -1.052)

O=NCCOC(F)(F)F

Bonds of each atom but hydrogen, with their lengths:
O1: N2 1.205
N2: O1 1.205, C3 1.489
C3: N2 1.489, C4 1.504, H10 1.089, H11 1.091
C4: C3 1.504, O5 1.435, H12 1.087, H13 1.089
O5: C4 1.435, C6 1.340
C6: O5 1.340, F7 1.339, F8 1.319, F9 1.337
F7: C6 1.339
F8: C6 1.319
F9: C6 1.337

O1: at (-1.260, 0.469, -2.792)
N2: at (-0.316, -0.034, -2.237)
C3: at (0.357, 0.884, -1.277)
C4: at (0.646, 0.134, -0.006)
O5: at (-0.623, -0.100, 0.622)
C6: at (-0.573, -0.847, 1.733)
F7: at (0.219, -0.311, 2.670)
F8: at (-1.793, -0.947, 2.223)
F9: at (-0.107, -2.078, 1.500)
H10: at (-0.256, 1.769, -1.115)
H11: at (1.301, 1.155, -1.752)
H12: at (1.276, 0.723, 0.656)
H13: at (1.127, -0.818, -0.226)

C=CCOC(=O)CN(C)C

Bonds of each atom but hydrogen, with their lengths:
C1: C2 1.332, H11 1.082, H12 1.079
C2: C1 1.332, C3 1.493, H13 1.081
C3: C2 1.493, O4 1.444, H14 1.086, H15 1.088
O4: C3 1.444, C5 1.344
C5: O4 1.344, O6 1.205, C7 1.523
O6: C5 1.205
C7: C5 1.523, N8 1.437, H16 1.092, H17 1.091
N8: C7 1.437, C9 1.452, C10 1.453
C9: N8 1.452, H18 1.090, H19 1.095, H20 1.089
C10: N8 1.453, H21 1.095, H22 1.090, H23 1.089

C1: at (-0.637, -3.264, -2.620)
C2: at (-0.766, -2.435, -1.585)
C3: at (-1.499, -1.138, -1.680)
O4: at (-0.620, -0.015, -1.453)
C5: at (-0.330, 0.241, -0.166)
O6: at (-0.756, -0.401, 0.760)
C7: at (0.603, 1.441, -0.072)
N8: at (1.033, 1.830, 1.243)
C9: at (1.858, 0.834, 1.904)
C10: at (-0.045, 2.305, 2.094)
H11: at (-1.053, -3.017, -3.588)
H12: at (-0.121, -4.207, -2.526)
H13: at (-0.348, -2.684, -0.620)
H14: at (-1.890, -0.987, -2.682)
H15: at (-2.308, -1.092, -0.954)
H16: at (1.474, 1.212, -0.689)
H17: at (0.095, 2.278, -0.554)
H18: at (2.680, 0.553, 1.246)
H19: at (1.306, -0.069, 2.184)
H20: at (2.284, 1.273, 2.805)
H21: at (-0.735, 1.512, 2.400)
H22: at (-0.607, 3.074, 1.565)
H23: at (0.386, 2.756, 2.987)

C#CC[C@H](F)COC(F)(F)F

Bonds of each atom but hydrogen, with their lengths:
C1: C2 1.204, H12 1.061
C2: C1 1.204, C3 1.460
C3: C2 1.460, C4 1.521, H13 1.090, H14 1.089
C4: C3 1.521, F5 1.385, C6 1.506, H15 1.091
F5: C4 1.385
C6: C4 1.506, O7 1.432, H16 1.089, H17 1.088
O7: C6 1.432, C8 1.338
C8: O7 1.338, F9 1.319, F10 1.338, F11 1.338
F9: C8 1.319
F10: C8 1.338
F11: C8 1.338

C4 [C@H]: H15, F5, C6 anticlockwise seen from C3

C1: at (0.418, -3.016, -0.251)
C2: at (0.055, -2.142, 0.494)
C3: at (-0.342, -1.052, 1.381)
C4: at (0.605, 0.132, 1.259)
F5: at (0.221, 1.077, 2.196)
C6: at (0.618, 0.771, -0.105)
O7: at (-0.738, 1.057, -0.465)
C8: at (-0.890, 1.697, -1.630)
F9: at (-2.180, 1.872, -1.843)
F10: at (-0.380, 1.013, -2.661)
F11: at (-0.294, 2.895, -1.637)
H12: at (0.718, -3.797, -0.904)
H13: at (-0.330, -1.390, 2.417)
H14: at (-1.353, -0.722, 1.147)
H15: at (1.625, -0.172, 1.497)
H16: at (1.055, 0.082, -0.826)
H17: at (1.193, 1.694, -0.069)

C[C@H](CO)C(F)(F)F

Bonds of each atom but hydrogen, with their lengths:
C1: C2 1.524, H9 1.087, H10 1.087, H11 1.090
C2: C1 1.524, C3 1.529, C5 1.510, H12 1.091
C3: C2 1.529, O4 1.411, H13 1.093, H14 1.088
O4: C3 1.411, H15 0.958
C5: C2 1.510, F6 1.347, F7 1.336, F8 1.339
F6: C5 1.347
F7: C5 1.336
F8: C5 1.339

C2 [C@H]: H12, C3, C5 anticlockwise seen from C1

C1: at (1.001, -0.791, -1.031)
C2: at (0.234, -0.294, 0.189)
C3: at (-1.274, -0.380, -0.048)
O4: at (-2.048, -0.329, 1.131)
C5: at (0.656, 1.117, 0.522)
F6: at (-0.030, 1.615, 1.569)
F7: at (1.951, 1.190, 0.843)
F8: at (0.454, 1.960, -0.499)
H9: at (2.074, -0.679, -0.898)
H10: at (0.784, -1.844, -1.193)
H11: at (0.707, -0.240, -1.924)
H12: at (0.479, -0.898, 1.064)
H13: at (-1.578, 0.391, -0.761)
H14: at (-1.487, -1.347, -0.500)
H15: at (-1.924, 0.528, 1.540)

CO[C@](O)(CC(F)F)c1ccc([N+](=O)[O-])cc1

Bonds of each atom but hydrogen, with their lengths:
C1: O2 1.423, H18 1.091, H19 1.088, H20 1.085
O2: C1 1.423, C3 1.411
C3: O2 1.411, O4 1.400, C5 1.531, C9 1.521
O4: C3 1.400, H21 0.962
C5: C3 1.531, C6 1.506, H22 1.089, H23 1.089
C6: C5 1.506, F7 1.374, F8 1.355, H24 1.084
F7: C6 1.374
F8: C6 1.355
C9: C3 1.521, C10 1.395, C17 1.391
C10: C9 1.395, C11 1.386, H25 1.082
C11: C10 1.386, C12 1.387, H26 1.079
C12: C11 1.387, N13 1.470, C16 1.383
N13: C12 1.470, O14 1.222, O15 1.222
O14: N13 1.222
O15: N13 1.222
C16: C12 1.383, C17 1.391, H27 1.077
C17: C9 1.391, C16 1.391, H28 1.078

C1: at (-2.352, -0.179, -1.367)
O2: at (-2.099, -0.041, 0.027)
C3: at (-0.926, -0.684, 0.477)
O4: at (-0.928, -2.047, 0.159)
C5: at (-0.908, -0.449, 1.990)
C6: at (-2.201, -0.825, 2.664)
F7: at (-2.461, -2.162, 2.480)
F8: at (-2.086, -0.635, 4.001)
C9: at (0.316, -0.074, -0.154)
C10: at (0.388, 1.312, -0.296)
C11: at (1.513, 1.908, -0.843)
C12: at (2.564, 1.093, -1.237)
N13: at (3.762, 1.718, -1.816)
O14: at (4.688, 0.984, -2.127)
O15: at (3.756, 2.932, -1.952)
C16: at (2.525, -0.283, -1.103)
C17: at (1.386, -0.866, -0.558)
H18: at (-1.562, 0.283, -1.960)
H19: at (-2.442, -1.228, -1.643)
H20: at (-3.290, 0.333, -1.553)
H21: at (-1.573, -2.481, 0.725)
H22: at (-0.732, 0.607, 2.188)
H23: at (-0.097, -1.025, 2.433)
H24: at (-3.065, -0.276, 2.306)
H25: at (-0.452, 1.922, 0.009)
H26: at (1.587, 2.977, -0.971)
H27: at (3.365, -0.876, -1.425)
H28: at (1.324, -1.937, -0.452)

C=C/C=C/C(=O)O

Bonds of each atom but hydrogen, with their lengths:
C1: C2 1.339, H8 1.079, H9 1.081
C2: C1 1.339, C3 1.448, H10 1.083
C3: C2 1.448, C4 1.340, H11 1.085
C4: C3 1.340, C5 1.473, H12 1.081
C5: C4 1.473, O6 1.206, O7 1.351
O6: C5 1.206
O7: C5 1.351, H13 0.965

C3=C4 E: C2 and C5 on opposite sides

C1: at (1.316, 1.632, -1.834)
C2: at (1.233, 0.610, -0.973)
C3: at (0.020, 0.298, -0.246)
C4: at (-0.088, -0.720, 0.619)
C5: at (-1.363, -0.970, 1.314)
O6: at (-2.375, -0.325, 1.193)
O7: at (-1.276, -2.037, 2.138)
H8: at (2.230, 1.848, -2.366)
H9: at (0.465, 2.272, -2.020)
H10: at (2.095, -0.022, -0.798)
H11: at (-0.851, 0.923, -0.412)
H12: at (0.738, -1.384, 0.833)
H13: at (-2.144, -2.125, 2.551)

CC(=O)NNC(=O)NN

Bonds of each atom but hydrogen, with their lengths:
C1: C2 1.502, H10 1.087, H11 1.085, H12 1.089
C2: C1 1.502, O3 1.211, N4 1.382
O3: C2 1.211
N4: C2 1.382, N5 1.384, H13 1.005
N5: N4 1.384, C6 1.390, H14 1.008
C6: N5 1.390, O7 1.211, N8 1.376
O7: C6 1.211
N8: C6 1.376, N9 1.405, H15 1.009
N9: N8 1.405, H16 1.012, H17 1.008

C1: at (-0.691, 1.484, -2.493)
C2: at (-0.027, 0.644, -1.439)
O3: at (1.097, 0.834, -1.031)
N4: at (-0.797, -0.406, -0.976)
N5: at (-0.409, -1.017, 0.204)
C6: at (-0.388, -0.180, 1.313)
O7: at (-1.072, 0.815, 1.410)
N8: at (0.399, -0.635, 2.346)
N9: at (1.444, -1.526, 2.050)
H10: at (-1.508, 0.962, -2.985)
H11: at (0.050, 1.784, -3.227)
H12: at (-1.083, 2.379, -2.012)
H13: at (-1.793, -0.341, -1.092)
H14: at (0.408, -1.600, 0.110)
H15: at (0.547, 0.068, 3.054)
H16: at (2.328, -1.036, 1.994)
H17: at (1.493, -2.227, 2.773)